**Isomers of C18H21ClN2O2 (calculated, isolated molecules, 298.15 K, from a machine-learned potential, ±0.014 eV)**

isomer: relative enthalpy (eV)
Cc1c(Cl)[nH]c(C(C)(C)C)c1/C=N/OCC(=O)c1ccccc1: 0.000
Cc1c(Cl)[nH]c(C(C)(C)C)c1/C=N\OCC(=O)c1ccccc1: 0.067